## Enthalpies of isomers, calculated (gas phase, 298.15 K, from a machine-learned potential, ±0.2 kcal/mol)

### C6H15NO2SSi

isomer                       ΔH relative to the lowest isomer listed (kcal/mol)
C[Si](C)(C)/C=N\CS(C)(=O)=O  2.0
C[Si](C)(C)/C=N/CS(C)(=O)=O  0.0

### C7H12O3

isomer                 ΔH relative to the lowest isomer listed (kcal/mol)
C=C[C@@H](CO)OC/C=C\O  0.0
C=C[C@@H](CO)OC/C=C/O  2.8

### C6H8F3NO3

isomer                            ΔH relative to the lowest isomer listed (kcal/mol)
CNC(=O)[C@@H]1OC[C@@H]1OC(F)(F)F  0.9
CNC(=O)[C@@H]1OC[C@H]1OC(F)(F)F   0.0

### C12H17NO2S

isomer                                  ΔH relative to the lowest isomer listed (kcal/mol)
CS(=O)(=O)[C@@H]1CCC[C@@H](c2ccccc2)N1  2.3
CS(=O)(=O)[C@@H]1CCC[C@H](c2ccccc2)N1   0.0

### C15H18BrN5O2

isomer                                                    ΔH relative to the lowest isomer listed (kcal/mol)
C[C@@H]1C[C@@](/N=C/n2nccn2)(C(=O)c2ccoc2)C[C@H](Br)CN1   0.8
C[C@@H]1C[C@@](/N=C\n2nccn2)(C(=O)c2ccoc2)C[C@H](Br)CN1   3.4
C[C@@H]1C[C@@](/N=C\n2nccn2)(C(=O)c2ccoc2)C[C@@H](Br)CN1  3.6
C[C@@H]1C[C@@](/N=C/n2nccn2)(C(=O)c2ccoc2)C[C@@H](Br)CN1  0.0

### C9H8ClNO2

isomer                    ΔH relative to the lowest isomer listed (kcal/mol)
O=C(/C=C(\O)Cl)Cc1ccncc1  0.0
O=C(/C=C(/O)Cl)Cc1ccncc1  11.5